## Effects of one substituent, calculated (isolated molecules, 298.15 K, machine-learned potential, ±2 kJ/mol)

### Bond dissociation enthalpy

substituent: molecule | product | bond dissociation enthalpy (kJ/mol)
chloro: CC(C)c1cncc(Cl)c1 | CC(C)c1cn[c]c(Cl)c1 + [H] | 454
methoxy: COc1cncc(C(C)C)c1 | COc1[c]ncc(C(C)C)c1 + [H] | 442
dimethylamino: CC(C)c1cncc(N(C)C)c1 | CC(C)c1cn[c]c(N(C)C)c1 + [H] | 436
cyano: CC(C)c1cncc(C#N)c1 | CC(C)c1cn[c]c(C#N)c1 + [H] | 455
vinyl: C=Cc1cncc(C(C)C)c1 | C=Cc1[c]ncc(C(C)C)c1 + [H] | 445
ethynyl: C#Cc1cncc(C(C)C)c1 | C#Cc1[c]ncc(C(C)C)c1 + [H] | 453
mercapto: CC(C)c1cncc(S)c1 | CC(C)c1cn[c]c(S)c1 + [H] | 448
amino: CC(C)c1cncc(N)c1 | CC(C)c1cn[c]c(N)c1 + [H] | 445
methylthio: CSc1cncc(C(C)C)c1 | CSc1[c]ncc(C(C)C)c1 + [H] | 444
isopropyl: CC(C)c1cncc(C(C)C)c1 | CC(C)c1[c]ncc(C(C)C)c1 + [H] | 445
methoxycarbonyl: COC(=O)c1cncc(C(C)C)c1 | COC(=O)c1[c]ncc(C(C)C)c1 + [H] | 453
tert-butyl: CC(C)c1cncc(C(C)(C)C)c1 | CC(C)c1cn[c]c(C(C)(C)C)c1 + [H] | 441

fluoro: CN(C)N1CCC(F)CC1 | CN(C)N1CC[C](F)CC1 + [H] | 413
ethynyl: C#CC1CCN(N(C)C)CC1 | C#C[C]1CCN(N(C)C)CC1 + [H] | 366
carbamoyl: CN(C)N1CCC(C(N)=O)CC1 | CN(C)N1CC[C](C(N)=O)CC1 + [H] | 386
acetamido: CC(=O)NC1CCN(N(C)C)CC1 | CC(=O)N[C]1CCN(N(C)C)CC1 + [H] | 387
methoxy: COC1CCN(N(C)C)CC1 | CO[C]1CCN(N(C)C)CC1 + [H] | 397
isopropyl: CC(C)C1CCN(N(C)C)CC1 | CC(C)[C]1CCN(N(C)C)CC1 + [H] | 407
hydroxymethyl: CN(C)N1CCC(CO)CC1 | CN(C)N1CC[C](CO)CC1 + [H] | 412
hydroxy: CN(C)N1CCC(O)CC1 | CN(C)N1CC[C](O)CC1 + [H] | 394
benzyl: CN(C)N1CCC(Cc2ccccc2)CC1 | CN(C)N1CC[C](Cc2ccccc2)CC1 + [H] | 409
methoxycarbonyl: COC(=O)C1CCN(N(C)C)CC1 | COC(=O)[C]1CCN(N(C)C)CC1 + [H] | 381
cyano: CN(C)N1CCC(C#N)CC1 | CN(C)N1CC[C](C#N)CC1 + [H] | 380
cyclopropyl: CN(C)N1CCC(C2CC2)CC1 | CN(C)N1CC[C](C2CC2)CC1 + [H] | 378

### Imine formation with methylamine with CN

substituent: molecule | product | reaction enthalpy (kJ/mol)
carbamoyl: N#CCC(=O)CC(O)C(N)=O | CN=C(CC#N)CC(O)C(N)=O + O | -9
cyanomethyl: N#CCC(=O)CC(O)CC#N | CN=C(CC#N)CC(O)CC#N + O | -5
2-furyl: N#CCC(=O)CC(O)c1ccco1 | CN=C(CC#N)CC(O)c1ccco1 + O | -9
ethynyl: C#CC(O)CC(=O)CC#N | C#CC(O)CC(CC#N)=NC + O | -3
chloro: N#CCC(=O)CC(O)Cl | CN=C(CC#N)CC(O)Cl + O | -6
H: N#CCC(=O)CCO | CN=C(CC#N)CCO + O | -6